# Vibrations of COC(=O)[C@H]1C[C@H](/N=C/n2nnnc2C#N)CN1, C9H11N7O2, computed (gas phase, harmonic)

Harmonic vibrations (cm^-1): 14, 22, 49, 80, 86, 103, 112, 143, 154, 186, 191, 208, 258, 267, 308, 346, 390, 410, 458, 462, 483, 544, 617, 638, 648, 712, 732, 742, 786, 839, 875, 879, 892, 937, 963, 969, 996, 1007, 1046, 1053, 1090, 1095, 1121, 1175, 1186, 1192, 1196, 1221, 1246, 1260, 1268, 1273, 1302, 1314, 1332, 1356, 1376, 1386, 1396, 1460, 1474, 1484, 1494, 1498, 1508, 1520, 1532, 1728, 1792, 2306, 3017, 3036, 3065, 3070, 3074, 3109, 3136, 3144, 3153, 3187, 3540
Zero-point energy: 138.3 kcal/mol
Entropy at 298.15 K (vibrations below 60 cm^-1 counted as 60): 546.2 J/(mol K)
Rotational constants (GHz): 0.832, 0.195, 0.190